**Conformers, calculated (isolated molecules, atoms numbered as in the SMILES, hydrogens last, from a machine-learned potential, ±0.004 eV)**

**NC(=O)N(C(=O)O)c1ccco1**

{"conformer": "1", "shape": "H13-N1-C2-O3 -176°; N1-C2-N4-C5 179°; C2-N4-C5-O6 -179°; N4-C5-O7-H15 -1°; C2-N4-C8-C9 -88°; hydrogen bond O7-H···O3 1.61 Å", "delta_e_ev": 0.000}
{"conformer": "2", "shape": "H13-N1-C2-O3 178°; N1-C2-N4-C5 4°; C2-N4-C5-O6 -4°; N4-C5-O7-H15 -180°; C2-N4-C8-C9 89°; hydrogen bond N1-H···O6 1.88 Å", "delta_e_ev": 0.085}
{"conformer": "3", "shape": "H13-N1-C2-O3 -177°; N1-C2-N4-C5 -2°; C2-N4-C5-O6 -1°; N4-C5-O7-H15 -4°; C2-N4-C8-C9 -99°; hydrogen bond N1-H···O6 1.87 Å", "delta_e_ev": 0.165}

**NC(=O)N(C(=O)O)c1cccs1**

{"conformer": "1", "shape": "H13-N1-C2-O3 177°; N1-C2-N4-C5 -179°; C2-N4-C5-O6 179°; N4-C5-O7-H15 0°; C2-N4-C8-C9 86°; hydrogen bond O7-H···O3 1.61 Å", "delta_e_ev": 0.000}
{"conformer": "2", "shape": "H13-N1-C2-O3 3°; N1-C2-N4-C5 4°; C2-N4-C5-O6 -2°; N4-C5-O7-H15 -179°; C2-N4-C8-C9 91°; hydrogen bond N1-H···O6 1.87 Å", "delta_e_ev": 0.113}
{"conformer": "3", "shape": "H13-N1-C2-O3 0°; N1-C2-N4-C5 0°; C2-N4-C5-O6 1°; N4-C5-O7-H15 2°; C2-N4-C8-C9 95°; hydrogen bond N1-H···O6 1.86 Å", "delta_e_ev": 0.167}
{"conformer": "4", "shape": "H13-N1-C2-O3 -6°; N1-C2-N4-C5 -2°; C2-N4-C5-O6 177°; N4-C5-O7-H15 180°; C2-N4-C8-C9 92°", "delta_e_ev": 0.327}

**NC(=O)N(CCl)C(=O)O**

{"conformer": "1", "shape": "H10-N1-C2-O3 -9°; N1-C2-N4-C5 7°; C2-N4-C5-Cl6 -77°; C2-N4-C7-O8 175°; N4-C7-O9-H14 -2°; hydrogen bond O9-H···O3 1.61 Å", "delta_e_ev": 0.000}
{"conformer": "2", "shape": "H10-N1-C2-O3 -2°; N1-C2-N4-C5 -175°; C2-N4-C5-Cl6 91°; C2-N4-C7-O8 4°; N4-C7-O9-H14 180°; hydrogen bond N1-H···O8 1.87 Å", "delta_e_ev": 0.018}
{"conformer": "3", "shape": "H10-N1-C2-O3 179°; N1-C2-N4-C5 -173°; C2-N4-C5-Cl6 88°; C2-N4-C7-O8 -175°; N4-C7-O9-H14 179°", "delta_e_ev": 0.184}
{"conformer": "4", "shape": "H10-N1-C2-O3 -154°; N1-C2-N4-C5 27°; C2-N4-C5-Cl6 -87°; C2-N4-C7-O8 -173°; N4-C7-O9-H14 180°", "delta_e_ev": 0.310}

**NC(=O)N(N)C(=O)O**

{"conformer": "1", "shape": "H9-N1-C2-O3 1°; N1-C2-N4-N5 0°; C2-N4-N5-H11 124°; C2-N4-C6-O7 -180°; N4-C6-O8-H13 0°; hydrogen bond O8-H···O3 1.62 Å", "delta_e_ev": 0.000}
{"conformer": "2", "shape": "H9-N1-C2-O3 -180°; N1-C2-N4-N5 180°; C2-N4-N5-H11 55°; C2-N4-C6-O7 1°; N4-C6-O8-H13 0°; hydrogen bond N1-H···O7 1.89 Å", "delta_e_ev": 0.066}
{"conformer": "3", "shape": "H9-N1-C2-O3 -179°; N1-C2-N4-N5 180°; C2-N4-N5-H11 -56°; C2-N4-C6-O7 0°; N4-C6-O8-H13 180°; hydrogen bond N1-H···O7 1.87 Å", "delta_e_ev": 0.251}

**NC(=O)N(O)C(=O)O**

{"conformer": "1", "shape": "H9-N1-C2-O3 179°; N1-C2-N4-O5 2°; C2-N4-O5-H11 175°; C2-N4-C6-O7 -175°; N4-C6-O8-H12 -2°; hydrogen bond O5-H···O7 1.91 Å; hydrogen bond O8-H···O3 1.67 Å", "delta_e_ev": 0.000}
{"conformer": "2", "shape": "H9-N1-C2-O3 172°; N1-C2-N4-O5 177°; C2-N4-O5-H11 -1°; C2-N4-C6-O7 -25°; N4-C6-O8-H12 -5°; hydrogen bond N1-H···O7 1.95 Å; hydrogen bond O5-H···O3 1.83 Å; hydrogen bond O8-H···O5 1.92 Å", "delta_e_ev": 0.103}
{"conformer": "3", "shape": "H9-N1-C2-O3 0°; N1-C2-N4-O5 180°; C2-N4-O5-H11 0°; C2-N4-C6-O7 0°; N4-C6-O8-H12 -180°; hydrogen bond N1-H···O7 1.93 Å; hydrogen bond O5-H···O3 1.86 Å", "delta_e_ev": 0.151}

**NCN(B(O)O)C(=O)O**

{"conformer": "1", "shape": "H10-N1-C2-N3 68°; N1-C2-N3-B4 -124°; C2-N3-B4-O5 8°; N3-B4-O5-H14 -180°; N3-B4-O6-H15 3°; hydrogen bond O6-H···O8 1.80 Å; hydrogen bond O9-H···N1 1.77 Å", "delta_e_ev": 0.000}
{"conformer": "2", "shape": "H10-N1-C2-N3 60°; N1-C2-N3-B4 -100°; C2-N3-B4-O5 -179°; N3-B4-O5-H14 0°; N3-B4-O6-H15 -180°", "delta_e_ev": 0.040}
{"conformer": "3", "shape": "H10-N1-C2-N3 -55°; N1-C2-N3-B4 101°; C2-N3-B4-O5 -3°; N3-B4-O5-H14 -1°; N3-B4-O6-H15 179°; hydrogen bond O9-H···O6 1.73 Å", "delta_e_ev": 0.274}
{"conformer": "4", "shape": "H10-N1-C2-N3 60°; N1-C2-N3-B4 -103°; C2-N3-B4-O5 -178°; N3-B4-O5-H14 -178°; N3-B4-O6-H15 -178°; hydrogen bond O9-H···O5 1.75 Å", "delta_e_ev": 0.339}